Calculated reaction thermochemistry (gas phase, 298.15 K, machine-learned potential, ±0.6 kcal/mol):

| reaction | heat of reaction (kcal/mol) |
| --- | --- |
| CC(=O)c1cccnc1N[N+](=O)[O-] + ClCl → CC(=O)c1ccc(Cl)nc1N[N+](=O)[O-] + Cl | -29.6 |
| CNc1nnc(C(F)(F)OC)c(N)c1C#N + C → C#N + CNc1nnc(C(F)(F)OC)c(N)c1C | 11.3 |
| CC(=O)C(O)CCl + CO → COC(C)(O)C(O)CCl | -8.8 |
| CC(=CS(C)=O)CCl + Br → CS(=O)CC(C)(Br)CCl | -18.0 |
| CCN1CC(C(N)=O)CC1=O + ClCl → CC(Cl)N1CC(C(N)=O)CC1=O + Cl | -32.7 |
| CC(=O)c1nc(O)co1 + [H][H] → CC(O)c1nc(O)co1 | -15.7 |
| NCC1CC(=O)N1 + ClCl → NCC1(Cl)CC(=O)N1 + Cl | -33.2 |
| CC(C)CSSCc1ccc([N+](=O)[O-])cc1 + ClCl → CC(C)CSSCc1ccc([N+](=O)[O-])c(Cl)c1 + Cl | -21.8 |